Bond lengths and angles (calculated, isolated molecules, atoms numbered as in the SMILES, hydrogens last)

S[N@@]1C[C@H]1C1CCC1:

bond: length (Å)
S1-N2: 1.729
N2-C3: 1.467
C3-C4: 1.485
C4-C5: 1.493
C5-C6: 1.547
C6-C7: 1.545
C7-C8: 1.544
C4-N2: 1.472
C8-C5: 1.546
S1-H9: 1.336
C3-H10: 1.083
C3-H11: 1.081
C4-H12: 1.085
C5-H13: 1.092
C6-H14: 1.087
C6-H15: 1.091
C7-H16: 1.087
C7-H17: 1.089
C8-H18: 1.091
C8-H19: 1.087

angle: value (degrees)
S1-N2-C3: 116.6
S1-N2-C4: 116.7
C3-N2-C4: 60.7
N2-C3-C4: 59.8
C3-C4-C5: 120.6
C3-C4-N2: 59.5
C5-C4-N2: 121.6
C4-C5-C6: 117.9
C4-C5-C8: 118.8
C6-C5-C8: 87.9
C5-C6-C7: 88.1
C6-C7-C8: 88.1
C7-C8-C5: 88.2

S[N@@]1C[C@@H]1[C@@H]1CO1:

bond: length (Å)
S1-N2: 1.705
N2-C3: 1.460
C3-C4: 1.489
C4-C5: 1.484
C5-C6: 1.460
C6-O7: 1.432
C4-N2: 1.458
O7-C5: 1.427
S1-H8: 1.350
C3-H9: 1.081
C3-H10: 1.082
C4-H11: 1.085
C5-H12: 1.085
C6-H13: 1.083
C6-H14: 1.082

angle: value (degrees)
S1-N2-C3: 119.0
S1-N2-C4: 118.9
C3-N2-C4: 61.4
N2-C3-C4: 59.3
C3-C4-C5: 121.2
C3-C4-N2: 59.4
C5-C4-N2: 115.5
C4-C5-C6: 120.9
C4-C5-O7: 115.4
C6-C5-O7: 59.5
C5-C6-O7: 59.1
C6-O7-C5: 61.4

S[N@@]1C[C@@H]1[C@H]1CO1:

bond: length (Å)
S1-N2: 1.706
N2-C3: 1.460
C3-C4: 1.486
C4-C5: 1.487
C5-C6: 1.458
C6-O7: 1.430
C4-N2: 1.461
O7-C5: 1.430
S1-H8: 1.350
C3-H9: 1.082
C3-H10: 1.080
C4-H11: 1.085
C5-H12: 1.085
C6-H13: 1.082
C6-H14: 1.081

angle: value (degrees)
S1-N2-C3: 118.9
S1-N2-C4: 118.8
C3-N2-C4: 61.2
N2-C3-C4: 59.4
C3-C4-C5: 123.6
C3-C4-N2: 59.4
C5-C4-N2: 116.4
C4-C5-C6: 123.1
C4-C5-O7: 116.1
C6-C5-O7: 59.4
C5-C6-O7: 59.4
C6-O7-C5: 61.3

S[N@@]1C[C@H]1[C@@H]1CO1:

bond: length (Å)
S1-N2: 1.733
N2-C3: 1.465
C3-C4: 1.482
C4-C5: 1.480
C5-C6: 1.462
C6-O7: 1.428
C4-N2: 1.481
O7-C5: 1.430
S1-H8: 1.337
C3-H9: 1.080
C3-H10: 1.085
C4-H11: 1.083
C5-H12: 1.083
C6-H13: 1.083
C6-H14: 1.082

angle: value (degrees)
S1-N2-C3: 112.7
S1-N2-C4: 118.0
C3-N2-C4: 60.4
N2-C3-C4: 60.3
C3-C4-C5: 120.2
C3-C4-N2: 59.3
C5-C4-N2: 121.8
C4-C5-C6: 120.0
C4-C5-O7: 115.3
C6-C5-O7: 59.2
C5-C6-O7: 59.3
C6-O7-C5: 61.5

S[N@@]1C[C@H]1[C@H]1CO1:

bond: length (Å)
S1-N2: 1.709
N2-C3: 1.460
C3-C4: 1.486
C4-C5: 1.488
C5-C6: 1.463
C6-O7: 1.430
C4-N2: 1.465
O7-C5: 1.429
S1-H8: 1.347
C3-H9: 1.082
C3-H10: 1.081
C4-H11: 1.084
C5-H12: 1.084
C6-H13: 1.083
C6-H14: 1.081

angle: value (degrees)
S1-N2-C3: 120.3
S1-N2-C4: 120.9
C3-N2-C4: 61.1
N2-C3-C4: 59.7
C3-C4-C5: 120.4
C3-C4-N2: 59.3
C5-C4-N2: 121.2
C4-C5-C6: 120.3
C4-C5-O7: 117.5
C6-C5-O7: 59.3
C5-C6-O7: 59.2
C6-O7-C5: 61.6

S[N@@]1C[C@H]1Cc1ccccc1:

bond: length (Å)
S1-N2: 1.726
N2-C3: 1.468
C3-C4: 1.483
C4-C5: 1.508
C5-C6: 1.505
C6:C7: 1.394
C7:C8: 1.390
C8:C9: 1.390
C9:C10: 1.390
C10:C11: 1.390
C4-N2: 1.470
C11:C6: 1.394
S1-H12: 1.336
C3-H13: 1.084
C3-H14: 1.081
C4-H15: 1.084
C5-H16: 1.091
C5-H17: 1.091
C7-H18: 1.083
C8-H19: 1.081
C9-H20: 1.081
C10-H21: 1.081
C11-H22: 1.083

angle: value (degrees)
S1-N2-C3: 116.5
S1-N2-C4: 117.8
C3-N2-C4: 60.6
N2-C3-C4: 59.8
C3-C4-C5: 120.2
C3-C4-N2: 59.6
C5-C4-N2: 121.9
C4-C5-C6: 110.1
C5-C6-C7: 120.6
C5-C6-C11: 120.6
C7-C6-C11: 118.7
C6-C7-C8: 120.7
C7-C8-C9: 120.1
C8-C9-C10: 119.6